Relaxed molecules, calculated positions (nm). Atoms in no particular order

Positions:
H1 -0.2515 0.0922 -0.1260
H2 0.2567 0.0573 -0.3094
C3 -0.2742 0.0645 -0.0231
H4 -0.3247 0.1470 0.0260
H5 0.0567 -0.1328 0.2330
C6 0.2248 0.0382 -0.0857
N7 -0.0774 -0.0776 0.0115
Si8 0.0750 -0.1136 0.0884
C9 0.2404 0.0471 -0.2050
H10 0.1628 0.1139 0.1007
H11 0.2938 -0.0038 0.1082
H12 0.1192 -0.2391 0.0250
H13 -0.1141 -0.1304 -0.0658
C14 0.2008 0.0216 0.0569
H15 -0.3392 -0.0229 -0.0251
C16 -0.1464 0.0342 0.0503
O17 -0.1027 0.1044 0.1401

Bonds of each atom but hydrogen, with their lengths:
C3: H1 0.1090, H4 0.1085, H15 0.1089, C16 0.1505
C6: C9 0.1206, C14 0.1456
N7: Si8 0.1745, H13 0.1005, C16 0.1370
Si8: H5 0.1470, N7 0.1745, H12 0.1474, C14 0.1873
C9: H2 0.1062, C6 0.1206
C14: C6 0.1456, Si8 0.1873, H10 0.1090, H11 0.1092
C16: C3 0.1505, N7 0.1370, O17 0.1221
O17: C16 0.1221

Double bond: C16=O17
Triple bond: C6#C9

SMILES: C#CC[SiH2]NC(C)=O

Atoms in the order of the SMILES: C9, C6, C14, Si8, N7, C16, C3, O17


Positions:
O1 0.2537 0.1635 -0.0398
C2 -0.0924 -0.0493 0.0171
H3 -0.1080 -0.1697 -0.2373
O4 -0.2750 -0.2169 -0.1220
O5 0.0883 -0.0068 0.1657
C6 -0.2033 -0.2721 -0.0145
H7 -0.1575 -0.0039 -0.0566
C8 0.2338 0.2301 0.0582
H9 0.4341 0.2902 0.0929
H10 -0.0868 0.2258 0.0750
H11 -0.1826 -0.3274 -0.2708
H12 0.3110 0.4004 0.1609
H13 -0.1522 -0.3641 -0.0455
H14 -0.2652 -0.1780 -0.3198
C15 0.0093 0.0350 0.0840
C16 -0.1037 -0.1789 0.0470
H17 -0.0372 -0.2202 0.1221
H18 -0.2765 -0.3005 0.0613
O19 0.1099 0.2546 0.1069
C20 0.0073 0.1812 0.0432
C21 0.3380 0.2967 0.1424
H22 0.0153 0.1882 -0.0653
C23 -0.2029 -0.2235 -0.2435
H24 0.3423 0.2456 0.2385

Bonds of each atom but hydrogen, with their lengths:
O1: C8 0.1201
C2: H7 0.1083, C15 0.1481, C16 0.1335
O4: C6 0.1405, C23 0.1414
O5: C15 0.1211
C6: O4 0.1405, H13 0.1097, C16 0.1496, H18 0.1091
C8: O1 0.1201, O19 0.1354, C21 0.1496
C15: C2 0.1481, O5 0.1211, C20 0.1518
C16: C2 0.1335, C6 0.1496, H17 0.1085
O19: C8 0.1354, C20 0.1413
C20: H10 0.1089, C15 0.1518, O19 0.1413, H22 0.1090
C21: C8 0.1496, H9 0.1083, H12 0.1087, H24 0.1089
C23: H3 0.1093, O4 0.1414, H11 0.1093, H14 0.1085

Double bonds: O1=C8, C2=C16, O5=C15

C16=C2 E: C6 and C15 on opposite sides

SMILES: COC/C=C/C(=O)COC(C)=O

Atoms in the order of the SMILES: C23, O4, C6, C16, C2, C15, O5, C20, O19, C8, C21, O1


Positions:
H1 -0.1817 0.0630 -0.1762
H2 -0.1419 -0.0916 0.3217
H3 0.0873 0.0464 -0.3221
H4 0.1191 0.1193 -0.0302
H5 -0.1369 0.0752 0.2664
C6 0.1022 0.0573 0.0577
H7 0.0140 -0.0139 0.2919
C8 -0.0819 0.0265 -0.1981
H9 -0.0537 0.1604 -0.3584
S10 0.2565 -0.0372 0.0776
C11 -0.0308 -0.0830 -0.1091
H12 0.0658 -0.1182 -0.1457
H13 -0.1007 -0.1664 -0.1075
H14 0.0872 0.1225 0.1432
H15 0.2135 -0.1151 0.1775
N16 -0.1012 -0.0699 0.1196
C17 -0.0890 -0.0224 0.2567
C18 -0.0124 0.0810 -0.2979
C19 -0.0154 -0.0338 0.0328

Bonds of each atom but hydrogen, with their lengths:
C6: H4 0.1089, S10 0.1820, H14 0.1086, C19 0.1508
C8: H1 0.1085, C11 0.1501, C18 0.1333
S10: C6 0.1820, H15 0.1338
C11: C8 0.1501, H12 0.1091, H13 0.1088, C19 0.1510
N16: C17 0.1456, C19 0.1273
C17: H2 0.1087, H5 0.1092, H7 0.1092, N16 0.1456
C18: H3 0.1083, C8 0.1333, H9 0.1080
C19: C6 0.1508, C11 0.1510, N16 0.1273

Double bonds: C8=C18, N16=C19

C19=N16 Z: C6 and C17 on the same side

SMILES: C=CC/C(CS)=N/C

Atoms in the order of the SMILES: C18, C8, C11, C19, C6, S10, N16, C17


Positions:
H1 0.1135 -0.0857 0.0198
H2 -0.1259 -0.1808 -0.1209
O3 -0.1023 -0.2625 0.0614
H4 -0.1096 0.3018 -0.0309
H5 0.1436 0.3762 -0.3478
N6 0.0240 -0.0797 -0.0253
C7 -0.0823 -0.3745 0.2667
C8 -0.0135 -0.3098 0.1506
O9 -0.1539 0.0519 -0.0744
H10 0.0272 -0.2724 -0.0983
C11 -0.0410 0.0407 -0.0308
H12 0.0474 0.3720 0.0086
H13 0.0189 0.1625 0.1302
H14 -0.1452 -0.3013 0.3169
H15 0.1453 0.1397 0.0100
C16 -0.0020 0.2896 -0.0430
H17 -0.0172 0.2208 -0.2516
H18 -0.0082 -0.4136 0.3355
C19 0.1210 0.3777 -0.2421
H20 -0.1467 -0.4545 0.2311
C21 -0.0426 -0.2016 -0.0548
O22 0.1060 -0.2994 0.1365
C23 0.0385 0.1580 0.0228
H24 0.1719 0.4515 -0.1814
C25 0.0331 0.2931 -0.1885

Bonds of each atom but hydrogen, with their lengths:
O3: C8 0.1345, C21 0.1441
N6: H1 0.1004, C11 0.1369, C21 0.1420
C7: C8 0.1497, H14 0.1088, H18 0.1084, H20 0.1087
C8: O3 0.1345, C7 0.1497, O22 0.1208
O9: C11 0.1215
C11: N6 0.1369, O9 0.1215, C23 0.1515
C16: H4 0.1090, H12 0.1091, C23 0.1526, C25 0.1497
C19: H5 0.1081, H24 0.1083, C25 0.1333
C21: H2 0.1084, O3 0.1441, N6 0.1420, H10 0.1085
O22: C8 0.1208
C23: C11 0.1515, H13 0.1093, H15 0.1091, C16 0.1526
C25: C16 0.1497, H17 0.1083, C19 0.1333

Double bonds: C8=O22, O9=C11, C19=C25

SMILES: C=CCCC(=O)NCOC(C)=O

Atoms in the order of the SMILES: C19, C25, C16, C23, C11, O9, N6, C21, O3, C8, C7, O22


Positions:
C1 -0.0150 -0.3134 -0.0575
C2 0.1629 0.0811 0.0553
C3 -0.0763 0.0373 0.2434
C4 -0.1426 0.0327 -0.1376
C5 -0.0577 -0.0896 -0.1375
H6 -0.1780 0.0678 0.2686
H7 0.0739 0.3301 0.2466
H8 -0.1844 -0.1948 0.0002
H9 -0.0785 -0.0678 0.2146
O10 -0.0802 0.1550 -0.1726
H11 -0.0158 0.0461 0.3337
H12 -0.2412 0.0203 -0.1815
H13 -0.2202 0.1964 -0.0198
H14 0.1963 0.1305 -0.0359
H15 0.1627 -0.4076 -0.1325
C16 -0.0942 -0.1993 -0.0596
H17 -0.0433 -0.3976 0.0040
H18 0.2269 -0.2142 -0.2728
C19 0.0062 0.3203 0.1616
C20 0.1369 -0.2102 -0.2131
Si21 -0.0054 0.1423 0.1061
C22 0.0579 -0.0958 -0.2148
C23 0.1010 -0.3189 -0.1341
H24 0.1640 -0.0264 0.0378
C25 -0.1289 0.1392 -0.0362
H26 0.0859 -0.0099 -0.2741
H27 0.0439 0.3838 0.0813
H28 -0.0912 0.3589 0.1920
H29 0.2347 0.1036 0.1344

Bonds of each atom but hydrogen, with their lengths:
C1: C16 0.1389, H17 0.1080, C23 0.1391
C2: H14 0.1090, Si21 0.1861, H24 0.1089, H29 0.1092
C3: H6 0.1091, H9 0.1090, H11 0.1090, Si21 0.1868
C4: C5 0.1489, O10 0.1417, H12 0.1086, C25 0.1477
C5: C4 0.1489, C16 0.1394, C22 0.1392
O10: C4 0.1417, C25 0.1457
C16: C1 0.1389, C5 0.1394, H8 0.1083
C19: H7 0.1091, Si21 0.1868, H27 0.1091, H28 0.1091
C20: H18 0.1081, C22 0.1390, C23 0.1391
Si21: C2 0.1861, C3 0.1868, C19 0.1868, C25 0.1884
C22: C5 0.1392, C20 0.1390, H26 0.1081
C23: C1 0.1391, H15 0.1081, C20 0.1391
C25: C4 0.1477, O10 0.1457, H13 0.1090, Si21 0.1884

Aromatic bonds: C1:C16, C1:C23, C5:C16, C5:C22, C20:C22, C20:C23

SMILES: C[Si](C)(C)[C@H]1O[C@H]1c1ccccc1

Atoms in the order of the SMILES: C2, Si21, C19, C3, C25, O10, C4, C5, C16, C1, C23, C20, C22


Positions:
C1 -0.0205 -0.0128 -0.0886
C2 -0.1530 0.0101 -0.1247
C3 -0.1068 -0.0290 0.2390
C4 -0.0400 -0.2393 -0.1705
H5 -0.1507 -0.0339 0.1398
C6 -0.2289 -0.0909 -0.1827
H7 0.1394 -0.1567 -0.0877
C8 0.1856 0.1332 -0.1018
C9 0.1159 0.0677 0.1154
O10 0.2009 0.1336 -0.2200
S11 0.0028 0.1126 0.2508
H12 0.1445 -0.0368 0.1281
H13 0.2097 0.2599 0.1534
H14 -0.3316 -0.0717 -0.2104
C15 0.0356 -0.1382 -0.1127
H16 -0.2316 -0.2946 -0.2505
C17 0.0599 0.0959 -0.0236
O18 0.2845 0.1680 -0.0153
H19 0.3188 0.1220 0.1811
O20 -0.0727 0.2312 0.2031
C21 -0.1728 -0.2160 -0.2054
H22 0.0046 -0.3359 -0.1892
H23 -0.0002 0.1873 -0.0162
H24 -0.1968 0.1075 -0.1065
H25 -0.0503 -0.1194 0.2614
C26 0.2377 0.1599 0.1198
H27 -0.1838 -0.0137 0.3142

Bonds of each atom but hydrogen, with their lengths:
C1: C2 0.1392, C15 0.1395, C17 0.1500
C2: C1 0.1392, C6 0.1390, H24 0.1083
C3: H5 0.1086, S11 0.1794, H25 0.1089, H27 0.1087
C4: C15 0.1388, C21 0.1393, H22 0.1080
C6: C2 0.1390, H14 0.1081, C21 0.1390
C8: O10 0.1192, C17 0.1527, O18 0.1359
C9: S11 0.1820, H12 0.1091, C17 0.1525, C26 0.1528
O10: C8 0.1192
S11: C3 0.1794, C9 0.1820, O20 0.1485
C15: C1 0.1395, C4 0.1388, H7 0.1084
C17: C1 0.1500, C8 0.1527, C9 0.1525, H23 0.1096
O18: C8 0.1359, C26 0.1432
O20: S11 0.1485
C21: C4 0.1393, C6 0.1390, H16 0.1080
C26: C9 0.1528, H13 0.1091, O18 0.1432, H19 0.1085

Double bonds: C8=O10, S11=O20
Aromatic bonds: C1:C2, C1:C15, C2:C6, C4:C15, C4:C21, C6:C21

SMILES: C[S@](=O)[C@@H]1COC(=O)[C@H]1c1ccccc1

Atoms in the order of the SMILES: C3, S11, O20, C9, C26, O18, C8, O10, C17, C1, C2, C6, C21, C4, C15


Positions:
H1 0.0047 -0.3390 0.2002
C2 -0.0204 -0.3771 0.1021
H3 0.1199 0.2932 0.1893
P4 0.1023 0.1260 0.0131
C5 0.1470 0.2894 0.0839
H6 -0.1134 -0.1351 0.1453
C7 -0.0951 -0.3067 0.0175
N8 -0.1658 0.0605 -0.0211
H9 0.0176 -0.4746 0.0755
H10 0.1034 0.0735 -0.2230
C11 -0.1515 -0.1722 0.0499
H12 -0.1178 -0.3461 -0.0808
H13 0.0909 0.2493 -0.2000
C14 -0.0803 0.1501 0.0081
H15 0.2464 0.1673 -0.1757
C16 -0.1226 -0.0689 -0.0564
C17 0.1384 0.1580 -0.1644
H18 -0.1198 0.2486 0.0341
H19 0.2550 0.3021 0.0767
O20 -0.0767 -0.0938 -0.1655
H21 0.0986 0.3717 0.0312
H22 -0.2604 -0.1763 0.0598

Bonds of each atom but hydrogen, with their lengths:
C2: H1 0.1082, C7 0.1330, H9 0.1080
P4: C5 0.1836, C14 0.1843, C17 0.1839
C5: H3 0.1089, P4 0.1836, H19 0.1090, H21 0.1091
C7: C2 0.1330, C11 0.1494, H12 0.1083
N8: C14 0.1272, C16 0.1409
C11: H6 0.1092, C7 0.1494, C16 0.1510, H22 0.1094
C14: P4 0.1843, N8 0.1272, H18 0.1093
C16: N8 0.1409, C11 0.1510, O20 0.1210
C17: P4 0.1839, H10 0.1086, H13 0.1089, H15 0.1090
O20: C16 0.1210

Double bonds: C2=C7, N8=C14, C16=O20

N8=C14 Z: C16 and P4 on the same side

SMILES: C=CCC(=O)/N=C\P(C)C

Atoms in the order of the SMILES: C2, C7, C11, C16, O20, N8, C14, P4, C5, C17


Positions:
C1 0.0428 -0.2420 -0.1101
H2 -0.1938 0.2072 0.0885
C3 0.0515 -0.1463 0.0077
C4 -0.0396 0.1567 -0.0544
C5 0.0299 -0.2504 0.2422
O6 0.2314 -0.2606 0.1141
C7 0.1383 -0.0296 -0.0305
H8 0.1400 -0.2787 -0.1471
H9 -0.0051 -0.1559 0.2842
C10 -0.0272 0.3023 -0.0999
H11 0.0850 -0.3066 0.3169
C12 0.1167 -0.2231 0.1229
H13 -0.0585 -0.3061 0.2107
C14 0.0994 0.0957 -0.0563
H15 0.2438 -0.0535 -0.0370
H16 -0.2311 0.1337 -0.1513
H17 0.1794 0.1648 -0.0815
H18 -0.0497 -0.1172 0.0337
H19 -0.1251 0.3502 -0.1008
H20 -0.0940 0.0866 -0.2523
H21 0.0378 0.3587 -0.0330
H22 -0.1133 0.0549 0.1249
H23 -0.0307 0.2075 0.1565
H24 -0.1495 -0.0201 -0.1240
O25 -0.0614 -0.2761 -0.1602
H26 0.0141 0.3080 -0.2006
C27 -0.1339 0.0842 -0.1509
C28 -0.0975 0.1560 0.0875

Bonds of each atom but hydrogen, with their lengths:
C1: C3 0.1520, H8 0.1103, O25 0.1205
C3: C1 0.1520, C7 0.1504, C12 0.1530, H18 0.1085
C4: C10 0.1530, C14 0.1518, C27 0.1532, C28 0.1533
C5: H9 0.1092, H11 0.1085, C12 0.1500, H13 0.1091
O6: C12 0.1210
C7: C3 0.1504, C14 0.1337, H15 0.1084
C10: C4 0.1530, H19 0.1090, H21 0.1090, H26 0.1090
C12: C3 0.1530, C5 0.1500, O6 0.1210
C14: C4 0.1518, C7 0.1337, H17 0.1087
O25: C1 0.1205
C27: C4 0.1532, H16 0.1091, H20 0.1090, H24 0.1088
C28: H2 0.1091, C4 0.1533, H22 0.1089, H23 0.1090

Double bonds: C1=O25, O6=C12, C7=C14

C3 [C@H]: H18, C1, C7 anticlockwise seen from C12
C7=C14 Z: C3 and C4 on the same side

SMILES: CC(=O)[C@H](C=O)/C=C\C(C)(C)C

Atoms in the order of the SMILES: C5, C12, O6, C3, C1, O25, C7, C14, C4, C27, C28, C10